Conformers of C[Si](C)(C)[C@H]1CCCC[C@H](CO)C1, computed (gas phase, atoms numbered as in the SMILES, hydrogens last, ±0.1 kcal/mol):

| conformer | shape | relative energy (kcal/mol) |
| --- | --- | --- |
| 1 | C1-Si2-C5-C6 -68°; C9-C10-C11-O12 174°; C10-C11-O12-H35 177° | 0.00 |
| 2 | C1-Si2-C5-C6 -177°; C9-C10-C11-O12 62°; C10-C11-O12-H35 63° | 0.12 |
| 3 | C1-Si2-C5-C6 64°; C9-C10-C11-O12 65°; C10-C11-O12-H35 -177° | 0.18 |
| 4 | C1-Si2-C5-C6 -177°; C9-C10-C11-O12 177°; C10-C11-O12-H35 66° | 0.45 |
| 5 | C1-Si2-C5-C6 -56°; C9-C10-C11-O12 178°; C10-C11-O12-H35 178° | 0.48 |